Bond dissociation enthalpy by substituent, calculated (isolated molecules, 298.15 K, machine-learned potential, ±0.5 kcal/mol)

substituent: molecule | product | bond dissociation enthalpy (kcal/mol)
dimethylamino: CN(C)c1cnc(S(C)(=O)=O)nc1 | CN(C)c1[c]nc(S(C)(=O)=O)nc1 + [H] | 105.0
acetamido: CC(=O)Nc1cnc(S(C)(=O)=O)nc1 | CC(=O)Nc1[c]nc(S(C)(=O)=O)nc1 + [H] | 106.3
vinyl: C=Cc1cnc(S(C)(=O)=O)nc1 | C=Cc1[c]nc(S(C)(=O)=O)nc1 + [H] | 106.5
isopropyl: CC(C)c1cnc(S(C)(=O)=O)nc1 | CC(C)c1[c]nc(S(C)(=O)=O)nc1 + [H] | 106.5
hydroxy: CS(=O)(=O)c1ncc(O)cn1 | CS(=O)(=O)c1n[c]c(O)cn1 + [H] | 106.6
aminomethyl: CS(=O)(=O)c1ncc(CN)cn1 | CS(=O)(=O)c1n[c]c(CN)cn1 + [H] | 107.1
ethyl: CCc1cnc(S(C)(=O)=O)nc1 | CCc1[c]nc(S(C)(=O)=O)nc1 + [H] | 107.2
formyl: CS(=O)(=O)c1ncc(C=O)cn1 | CS(=O)(=O)c1n[c]c(C=O)cn1 + [H] | 107.8
trifluoromethyl: CS(=O)(=O)c1ncc(C(F)(F)F)cn1 | CS(=O)(=O)c1n[c]c(C(F)(F)F)cn1 + [H] | 108.7
ethynyl: C#Cc1cnc(S(C)(=O)=O)nc1 | C#Cc1[c]nc(S(C)(=O)=O)nc1 + [H] | 108.8
methylsulfonyl: CS(=O)(=O)c1cnc(S(C)(=O)=O)nc1 | CS(=O)(=O)c1[c]nc(S(C)(=O)=O)nc1 + [H] | 108.8
bromo: CS(=O)(=O)c1ncc(Br)cn1 | CS(=O)(=O)c1n[c]c(Br)cn1 + [H] | 109.0

methylthio: CCC(=O)SC | [CH2]C + CS[C]=O | 82.6
vinyl: C=CC(=O)CC | C=C[C]=O + [CH2]C | 83.5
H: CCC=O | [CH2]C + [CH]=O | 83.6
methoxymethyl: CCC(=O)COC | [CH2]C + COC[C]=O | 83.9
2-hydroxyethyl: CCC(=O)CCO | [CH2]C + O=[C]CCO | 85.0
carboxymethyl: CCC(=O)CC(=O)O | [CH2]C + O=[C]CC(=O)O | 85.3
fluoromethyl: CCC(=O)CF | [CH2]C + O=[C]CF | 85.6
hydroxymethyl: CCC(=O)CO | [CH2]C + O=[C]CO | 86.6
amino: CCC(N)=O | [CH2]C + N[C]=O | 86.8
carboxy: CCC(=O)C(=O)O | [CH2]C + O=[C]C(=O)O | 88.2
hydroxy: CCC(=O)O | [CH2]C + O=[C]O | 92.9
fluoro: CCC(=O)F | [CH2]C + O=[C]F | 96.9